Electron affinities of radicals (computed, gas phase, 298.15 K, from a machine-learned potential, ±0.02 eV)

radical,anion,electron affinity (eV)
C#CCC=CCC[NH],C#CCC=CCC[NH-],0.951
C#CCC=CS([CH2])(=O)=O,C#CCC=CS([CH2-])(=O)=O,2.335
[C]#CCC=CCCN,[C-]#CCC=CCCN,3.049
[C]#CCC=CCc1ccc(Cl)cc1,[C-]#CCC=CCc1ccc(Cl)cc1,3.204
[C]#CCC=CO[N+](=O)[O-],[C-]#CCC=CO[N+](=O)[O-],3.331
[C]#CCC=CS(C)(=O)=O,[C-]#CCC=CS(C)(=O)=O,3.454